Dissociation curves, calculated (gas phase, molecules kept rigid in the shapes that they have in contact, zero with the same shapes far apart, machine-learned potential, ±0.1 kcal/mol):

O=C=C/C=C/S and NC=O, S···O

| distance (Å) | interaction energy (kcal/mol) |
| --- | --- |
| 3.03 | -4.7 |
| 3.23 | -7.0 |
| 3.43 | -7.5 |
| 3.63 | -7.2 |
| 3.83 | -6.5 |
| 4.13 | -5.2 |
| 4.43 | -4.0 |
| 4.93 | -2.5 |
| 5.43 | -1.5 |
| 6.43 | -0.6 |
| 7.43 | -0.3 |
| 9.43 | -0.1 |

CCCN and O=c1cc[nH]c(=O)[nH]1, N···H

| distance (Å) | interaction energy (kcal/mol) |
| --- | --- |
| 1.47 | -5.7 |
| 1.67 | -11.5 |
| 1.87 | -12.7 |
| 2.07 | -12.0 |
| 2.27 | -10.5 |
| 2.57 | -8.1 |
| 2.87 | -6.0 |
| 3.37 | -3.6 |
| 3.87 | -2.2 |
| 4.87 | -0.9 |
| 5.87 | -0.5 |
| 7.87 | -0.2 |

C/C=C/[C@@H](O)Cl and CC, C···C

| distance (Å) | interaction energy (kcal/mol) |
| --- | --- |
| 3.18 | -1.0 |
| 3.38 | -2.0 |
| 3.58 | -2.2 |
| 3.78 | -2.0 |
| 3.98 | -1.8 |
| 4.28 | -1.3 |
| 4.58 | -1.0 |
| 5.08 | -0.6 |
| 5.58 | -0.3 |
| 6.58 | -0.1 |
| 7.58 | -0.1 |
| 9.58 | 0.0 |

CNC(=O)N[SiH3] and C#C, O···C

| distance (Å) | interaction energy (kcal/mol) |
| --- | --- |
| 2.72 | -2.5 |
| 2.92 | -5.0 |
| 3.12 | -5.6 |
| 3.32 | -5.3 |
| 3.52 | -4.6 |
| 3.82 | -3.6 |
| 4.12 | -2.6 |
| 4.62 | -1.6 |
| 5.12 | -1.0 |
| 6.12 | -0.4 |
| 7.12 | -0.2 |
| 9.12 | -0.1 |

CC(=O)[C@@H](C)N and C#N, N···H

| distance (Å) | interaction energy (kcal/mol) |
| --- | --- |
| 1.69 | -3.9 |
| 1.89 | -7.2 |
| 2.09 | -8.0 |
| 2.29 | -7.6 |
| 2.49 | -6.7 |
| 2.79 | -5.3 |
| 3.09 | -4.0 |
| 3.59 | -2.6 |
| 4.09 | -1.7 |
| 5.09 | -0.8 |
| 6.09 | -0.4 |
| 8.09 | -0.2 |

[O-][N+]#CO and c1ccccc1, C···C

| distance (Å) | interaction energy (kcal/mol) |
| --- | --- |
| 2.92 | -3.5 |
| 3.12 | -6.3 |
| 3.32 | -7.0 |
| 3.52 | -6.6 |
| 3.72 | -5.9 |
| 4.02 | -4.6 |
| 4.32 | -3.5 |
| 4.82 | -2.3 |
| 5.32 | -1.5 |
| 6.32 | -0.7 |
| 7.32 | -0.4 |
| 9.32 | -0.1 |